Calculated geometry and vibrations (isolated molecules, Å, at the energy minimum):

**C[C@@H]1CCCN(C[C@@H](C#N)C[C@@H]2CC[C@@H](F)[C@H](F)[C@H]2[C@H](C)F)C1, C18H29F3N2**

Frequencies (harmonic, cm-1): 19, 31, 50, 52, 75, 79, 90, 108, 127, 139, 157, 180, 200, 201, 211, 244, 253, 265, 267, 282, 295, 322, 339, 340, 362, 365, 381, 407, 430, 433, 460, 466, 501, 514, 516, 550, 554, 574, 623, 666, 698, 775, 794, 826, 839, 868, 878, 888, 897, 899, 914, 940, 950, 981, 983, 997, 1024, 1037, 1042, 1054, 1059, 1062, 1076, 1079, 1089, 1093, 1116, 1118, 1137, 1153, 1161, 1166, 1169, 1176, 1182, 1195, 1206, 1214, 1236, 1245, 1262, 1270, 1292, 1298, 1302, 1318, 1331, 1343, 1344, 1346, 1358, 1361, 1366, 1370, 1378, 1380, 1386, 1392, 1400, 1401, 1404, 1411, 1415, 1417, 1421, 1435, 1436, 1439, 1485, 1490, 1492, 1494, 1496, 1502, 1503, 1508, 1511, 1515, 1518, 1528, 2287, 2915, 2919, 2971, 3018, 3021, 3029, 3036, 3036, 3040, 3041, 3043, 3048, 3049, 3050, 3058, 3064, 3065, 3068, 3076, 3079, 3087, 3094, 3099, 3107, 3109, 3110, 3117, 3128, 3146
Zero-point energy: 286.7 kcal/mol
Entropy at 298.15 K (vibrations below 60 cm^-1 counted as 60): 660.0 J/(mol K)
Rotational constants (GHz): 0.438, 0.143, 0.122

52
C[C@@H]1CCCN(C[C@@H](C#N)C[C@@H]2CC[C@@H](F)[C@H](F)[C@H]2[C@H](C)F)C1
H -4.41 1.86 -2.00
H -3.35 -0.28 -1.33
H -2.50 -1.51 0.25
H -2.42 1.08 -3.22
H -3.08 1.56 1.79
C -2.23 2.99 0.42
H -3.40 4.00 -1.10
C -2.06 -0.73 0.87
H 3.67 -3.51 -0.65
H -0.17 -0.72 -0.93
H -0.38 -2.41 -0.56
H 1.82 -2.78 1.67
C -3.45 1.87 -1.48
C 2.47 -0.52 0.20
C -3.38 0.58 -0.66
C 0.09 -1.49 -0.21
F 5.66 -2.42 0.60
C 2.25 0.75 -0.64
C -0.58 -2.20 2.10
N -2.18 0.54 0.18
H -2.61 -0.72 1.82
F 2.01 0.37 -1.96
H 4.25 -0.99 -0.95
C 1.61 -1.73 -0.21
H 1.38 -3.80 0.32
H 4.22 -1.96 1.92
H -2.41 2.84 -3.11
N -0.64 -3.06 2.87
C -2.20 1.65 1.13
C -0.59 -1.11 1.12
H -1.32 1.58 1.77
H -4.29 0.49 -0.04
C -3.42 3.07 -0.53
C 3.47 -3.30 0.40
H -2.28 3.79 1.16
F 4.69 0.17 0.63
H 1.86 -1.94 -1.26
C 3.95 -0.89 0.10
H 3.19 1.31 -0.66
H 2.28 -0.27 1.25
C 1.15 1.67 -0.19
H 3.75 -4.19 0.97
H -0.08 -0.26 1.57
H 1.14 2.56 -0.82
H 0.17 1.20 -0.24
C 2.00 -2.96 0.61
H 1.34 2.00 0.84
C 4.32 -2.14 0.85
C -2.34 1.92 -2.53
H -1.35 1.88 -2.07
H -1.29 3.12 -0.14
H -4.34 3.07 0.06

**C[C@@H]1CCCN(C[C@@H](C#N)C[C@@H]2CC[C@H](F)[C@H](F)[C@@H]2[C@H](C)F)C1, C18H29F3N2**

Frequencies (harmonic, cm-1): 16, 23, 38, 69, 80, 89, 108, 113, 120, 128, 156, 164, 170, 204, 223, 231, 240, 243, 263, 283, 300, 305, 309, 344, 358, 370, 376, 416, 438, 439, 451, 458, 481, 495, 505, 565, 574, 586, 660, 673, 755, 780, 794, 826, 850, 857, 862, 879, 903, 909, 916, 930, 947, 951, 984, 985, 992, 995, 1006, 1018, 1048, 1058, 1073, 1090, 1102, 1107, 1112, 1119, 1133, 1156, 1160, 1165, 1178, 1182, 1188, 1192, 1216, 1218, 1244, 1253, 1257, 1273, 1286, 1305, 1313, 1323, 1329, 1336, 1343, 1352, 1355, 1358, 1371, 1382, 1384, 1387, 1389, 1392, 1396, 1401, 1410, 1413, 1416, 1419, 1421, 1426, 1429, 1436, 1478, 1486, 1490, 1493, 1494, 1496, 1504, 1505, 1506, 1507, 1510, 1513, 2282, 2896, 2939, 3007, 3013, 3023, 3026, 3027, 3031, 3036, 3041, 3047, 3048, 3050, 3051, 3059, 3070, 3072, 3077, 3082, 3083, 3093, 3101, 3104, 3111, 3113, 3119, 3125, 3130, 3139
Zero-point energy: 286.6 kcal/mol
Entropy at 298.15 K (vibrations below 60 cm^-1 counted as 60): 661.4 J/(mol K)
Rotational constants (GHz): 0.455, 0.120, 0.103

52
C[C@@H]1CCCN(C[C@@H](C#N)C[C@@H]2CC[C@H](F)[C@H](F)[C@@H]2[C@H](C)F)C1
C 0.23 -1.24 4.34
H 2.72 1.72 -2.21
C -1.45 0.73 -2.57
C 0.44 -0.92 2.86
H 1.12 4.06 -1.04
H -2.03 1.64 -2.77
C 1.86 3.26 -0.96
C -0.04 -0.86 -0.20
H -1.00 1.82 -5.03
H 1.13 -0.07 2.76
H 1.42 2.03 -4.88
H -2.14 -0.26 -4.37
H -2.06 0.11 -1.92
H 1.97 -2.50 4.53
H 2.28 -0.81 4.92
H 0.07 2.92 -3.04
H -2.78 -2.84 3.74
F 1.71 0.24 -4.04
N -0.81 -0.56 2.22
H -2.57 -1.15 4.18
F 2.52 3.43 -3.21
F -0.17 0.30 -6.02
C -1.20 0.01 -3.89
N -1.80 -2.51 -1.22
C -0.80 -2.35 4.47
H 0.96 -0.71 -2.11
H -0.17 -0.34 4.81
C -1.03 -1.79 -0.77
H 0.92 -1.79 2.39
H -0.64 -0.91 -3.74
H -0.38 -3.27 4.05
H 0.73 -1.49 0.25
C 0.67 2.02 -2.84
C 1.54 -1.61 5.00
H 1.58 0.34 -0.86
H 1.40 -1.83 6.06
H 2.82 3.70 -0.70
H -1.61 0.42 0.58
H 0.03 0.89 1.03
H -1.38 -2.56 1.76
C -1.77 -1.66 2.27
H -0.42 1.78 -1.03
C 1.99 2.53 -2.28
H 1.56 2.58 -0.17
C 0.89 1.36 -4.20
C -0.42 0.92 -4.81
C -2.08 -2.01 3.71
C -0.64 0.03 0.91
C 0.66 -0.04 -1.31
H -1.01 -2.55 5.52
C -0.15 1.14 -1.87
H -2.67 -1.36 1.73

**CN[C@@H](F)[C@H](CCNc1ncn[nH]1)c1nccnn1, C10H15FN8**

Frequencies (harmonic, cm-1): 29, 39, 65, 68, 84, 92, 100, 129, 152, 193, 212, 232, 254, 264, 285, 303, 338, 372, 377, 428, 482, 539, 553, 601, 613, 636, 649, 693, 704, 714, 736, 764, 792, 828, 865, 882, 903, 927, 954, 976, 990, 1008, 1022, 1035, 1065, 1074, 1093, 1096, 1114, 1128, 1138, 1162, 1174, 1190, 1221, 1249, 1253, 1267, 1289, 1300, 1335, 1336, 1364, 1372, 1381, 1401, 1404, 1423, 1434, 1460, 1467, 1492, 1506, 1509, 1523, 1531, 1541, 1566, 1582, 1598, 1648, 3033, 3052, 3073, 3086, 3097, 3103, 3116, 3125, 3144, 3181, 3212, 3266, 3568, 3572, 3617
Zero-point energy: 172.7 kcal/mol
Entropy at 298.15 K (vibrations below 60 cm^-1 counted as 60): 561.5 J/(mol K)
Rotational constants (GHz): 0.572, 0.265, 0.193

34
CN[C@@H](F)[C@H](CCNc1ncn[nH]1)c1nccnn1
C -2.58 -2.03 -1.45
C -1.05 -0.75 0.23
C -0.87 1.35 1.53
N -0.96 -0.47 -1.07
H 1.91 0.41 1.50
F -0.01 2.02 2.42
N 1.75 -0.25 -2.57
H -2.09 -0.60 3.16
H -2.63 2.08 2.11
N 2.64 1.40 -1.08
N -1.75 -1.12 -1.93
H -0.12 -0.55 2.09
C 3.51 -0.94 -3.43
C -2.61 -2.34 -0.09
N -2.17 1.19 2.06
C 2.79 0.41 -2.02
H -3.20 -2.54 -2.17
N 3.93 -0.00 -2.54
H -3.26 -3.11 0.30
C 1.42 1.45 -0.31
H 3.50 1.58 -0.59
H -3.31 0.56 3.67
H 0.77 -0.21 -2.33
H -1.61 0.84 4.09
H 0.59 1.50 -1.01
H 1.58 -0.65 0.14
H 1.42 2.38 0.25
H 4.20 -1.49 -4.06
H -0.95 1.99 0.65
C 1.25 0.26 0.65
C -2.28 0.46 3.32
N -1.85 -1.69 0.77
C -0.18 0.03 1.18
N 2.22 -1.14 -3.50

**FC(F)C1[C@@H]2CCCC[C@@H]12, C8H12F2**

Frequencies (harmonic, cm-1): 62, 105, 121, 205, 236, 305, 350, 399, 454, 504, 510, 580, 613, 771, 790, 821, 868, 892, 905, 952, 968, 1019, 1040, 1050, 1097, 1102, 1134, 1142, 1176, 1185, 1206, 1215, 1261, 1265, 1278, 1318, 1322, 1338, 1350, 1366, 1381, 1422, 1450, 1488, 1491, 1503, 1508, 1526, 3039, 3041, 3051, 3052, 3081, 3084, 3088, 3095, 3100, 3109, 3128, 3173
Zero-point energy: 118.8 kcal/mol
Entropy at 298.15 K (vibrations below 60 cm^-1 counted as 60): 394.1 J/(mol K)
Rotational constants (GHz): 2.773, 0.768, 0.669

22
FC(F)C1[C@@H]2CCCC[C@@H]12
H -0.60 -0.98 2.38
C -1.98 -0.34 -1.87
F -3.17 -0.94 -1.59
H 1.23 -0.52 -1.68
H 1.78 -1.47 0.35
H 0.03 1.70 0.05
H -0.82 0.76 2.25
H 1.42 1.17 1.84
C -0.06 0.76 -0.49
H -2.20 1.27 -0.45
H 1.69 -0.40 2.56
C 1.30 0.24 -0.91
C 1.88 -0.39 0.41
C -0.35 -0.11 1.78
C 1.21 0.10 1.72
H -1.28 -1.11 -2.18
H 1.94 1.03 -1.29
C -1.52 0.47 -0.71
F -2.21 0.47 -2.95
H 2.95 -0.19 0.47
C -0.75 -0.27 0.34
H -0.50 -1.27 -0.02

**FC(F)[C@H]1[C@@H]2CCCC[C@@H]21, C8H12F2**

Frequencies (harmonic, cm-1): 63, 100, 114, 217, 254, 296, 345, 432, 447, 465, 517, 589, 642, 789, 807, 860, 870, 904, 945, 976, 989, 1029, 1045, 1091, 1097, 1103, 1112, 1123, 1157, 1162, 1208, 1216, 1249, 1289, 1292, 1310, 1354, 1376, 1380, 1384, 1391, 1397, 1423, 1490, 1498, 1500, 1509, 1515, 3024, 3029, 3032, 3038, 3074, 3078, 3082, 3086, 3091, 3144, 3155, 3168
Zero-point energy: 119.1 kcal/mol
Entropy at 298.15 K (vibrations below 60 cm^-1 counted as 60): 393.3 J/(mol K)
Rotational constants (GHz): 2.632, 0.801, 0.684

22
FC(F)[C@H]1[C@@H]2CCCC[C@@H]21
C 0.37 1.00 -1.83
H -0.67 -1.95 -0.57
H 1.19 0.46 -2.32
H 1.86 1.01 1.29
H 1.21 -1.50 0.93
C -1.24 -1.44 2.01
H -1.00 -0.55 -2.42
C -0.46 -0.91 -0.38
F -2.61 -1.50 1.95
C 1.57 0.58 0.33
H -1.09 0.55 1.18
C -0.77 0.04 -1.53
H 0.09 2.13 -0.02
H -1.67 0.61 -1.30
C 0.91 1.64 -0.55
H 0.03 1.76 -2.53
H -0.87 -2.45 1.84
C 0.69 -0.63 0.55
H 2.49 0.25 -0.17
H 1.63 2.42 -0.79
C -0.71 -0.46 1.04
F -0.93 -1.09 3.28

**CC(C)(C)CCCc1csc(OC#N)c1OC(F)(F)F, C13H16F3NO2S**

Frequencies (harmonic, cm-1): 13, 14, 25, 31, 37, 70, 78, 95, 106, 148, 158, 192, 226, 235, 262, 271, 276, 283, 333, 335, 338, 364, 392, 404, 411, 427, 449, 474, 480, 502, 533, 545, 580, 632, 638, 667, 716, 743, 757, 781, 792, 859, 877, 900, 934, 947, 950, 959, 966, 991, 1017, 1050, 1053, 1085, 1098, 1139, 1163, 1206, 1218, 1219, 1240, 1257, 1271, 1287, 1295, 1315, 1339, 1350, 1368, 1402, 1403, 1407, 1431, 1448, 1482, 1487, 1492, 1493, 1493, 1506, 1514, 1515, 1525, 1533, 1632, 2314, 2998, 3021, 3024, 3029, 3041, 3047, 3052, 3093, 3095, 3098, 3099, 3101, 3103, 3109, 3112, 3248
Zero-point energy: 173.7 kcal/mol
Entropy at 298.15 K (vibrations below 60 cm^-1 counted as 60): 626.9 J/(mol K)
Rotational constants (GHz): 0.396, 0.204, 0.186

36
CC(C)(C)CCCc1csc(OC#N)c1OC(F)(F)F
O 1.89 -0.45 1.84
O 4.16 -1.61 0.29
C 2.36 0.06 0.64
H 0.44 2.81 -0.15
F 1.95 -0.56 4.00
H -3.44 0.55 0.68
C 2.42 1.41 -1.20
H -1.69 -1.13 -2.88
N 2.96 -3.66 0.92
C -1.09 0.61 -0.89
H -1.48 1.67 0.95
C 2.56 -0.04 2.95
S 3.69 0.29 -1.54
H -1.91 -1.45 0.86
H -3.41 -1.31 -2.54
H -2.77 0.27 -3.00
C 0.59 1.93 0.49
H -2.86 -2.31 -0.35
C -2.03 -1.62 -0.21
F 3.83 -0.44 2.95
H -4.42 -0.28 -0.52
F 2.57 1.29 3.07
C 3.49 -2.68 0.62
H -1.13 -2.10 -0.59
H -1.28 1.50 -1.51
H -0.24 0.10 -1.35
H -0.52 0.22 1.16
H -3.74 1.31 -0.89
C -0.68 1.08 0.50
C 1.78 1.18 -0.02
C 3.38 -0.52 -0.06
C -2.56 -0.64 -2.44
H 2.21 2.19 -1.92
C -2.30 -0.32 -0.96
C -3.54 0.36 -0.39
H 0.80 2.30 1.50